**Conformers, computed (gas phase, atoms numbered as in the SMILES, hydrogens last, ±0.4 kJ/mol)**

**CCOc1nnc(NC)c(/C(N)=C\[C@@H](c2nnsn2)[N+](=O)[O-])n1**

| conformer | shape | ΔE (kJ/mol) |
| --- | --- | --- |
| 1 | C1-C2-O3-C4 -179°; C2-O3-C4-N5 -1°; N6-C7-N8-C9 12°; C7-C10-C11-N12 -35°; C10-C11-N12-H33 -44° | 0.00 |
| 2 | C1-C2-O3-C4 -180°; C2-O3-C4-N5 -1°; N6-C7-N8-C9 -9°; C7-C10-C11-N12 117°; C10-C11-N12-H33 31°; hydrogen bond N8-H···O22 2.08 Å | 0.20 |
| 3 | C1-C2-O3-C4 178°; C2-O3-C4-N5 -180°; N6-C7-N8-C9 10°; C7-C10-C11-N12 42°; C10-C11-N12-H33 47° | 1.54 |
| 4 | C1-C2-O3-C4 -180°; C2-O3-C4-N5 -1°; N6-C7-N8-C9 -12°; C7-C10-C11-N12 37°; C10-C11-N12-H33 168° | 2.15 |
| 5 | C1-C2-O3-C4 79°; C2-O3-C4-N5 -179°; N6-C7-N8-C9 -118°; C7-C10-C11-N12 41°; C10-C11-N12-H33 -170° | 8.56 |

**CCOc1nnc(NCC2CCCCCC2)s1**

| conformer | shape | ΔE (kJ/mol) |
| --- | --- | --- |
| 1 | C1-C2-O3-C4 -180°; C2-O3-C4-N5 0°; N6-C7-N8-C9 -143°; C7-N8-C9-C10 62°; N8-C9-C10-C11 -175° | 0.00 |
| 2 | C1-C2-O3-C4 -80°; C2-O3-C4-N5 -1°; N6-C7-N8-C9 139°; C7-N8-C9-C10 -62°; N8-C9-C10-C11 -52° | 1.04 |
| 3 | C1-C2-O3-C4 -178°; C2-O3-C4-N5 1°; N6-C7-N8-C9 12°; C7-N8-C9-C10 -174°; N8-C9-C10-C11 64° | 3.26 |
| 4 | C1-C2-O3-C4 -180°; C2-O3-C4-N5 0°; N6-C7-N8-C9 147°; C7-N8-C9-C10 180°; N8-C9-C10-C11 -56° | 3.92 |
| 5 | C1-C2-O3-C4 -178°; C2-O3-C4-N5 0°; N6-C7-N8-C9 -141°; C7-N8-C9-C10 82°; N8-C9-C10-C11 -66° | 4.34 |

**CCOc1nnc(NCc2ccc(S)c(Nc3cocc3C)n2)s1**

| conformer | shape | ΔE (kJ/mol) |
| --- | --- | --- |
| 1 | C1-C2-O3-C4 180°; C2-O3-C4-N5 0°; N6-C7-N8-C9 -14°; C7-N8-C9-C10 -168°; N8-C9-C10-C11 -141° | 0.00 |
| 2 | C1-C2-O3-C4 79°; C2-O3-C4-N5 2°; N6-C7-N8-C9 -13°; C7-N8-C9-C10 -164°; N8-C9-C10-C11 -179° | 4.31 |
| 3 | C1-C2-O3-C4 178°; C2-O3-C4-N5 1°; N6-C7-N8-C9 -146°; C7-N8-C9-C10 67°; N8-C9-C10-C11 3° | 4.34 |
| 4 | C1-C2-O3-C4 178°; C2-O3-C4-N5 -1°; N6-C7-N8-C9 -146°; C7-N8-C9-C10 64°; N8-C9-C10-C11 9° | 4.50 |
| 5 | C1-C2-O3-C4 -79°; C2-O3-C4-N5 -2°; N6-C7-N8-C9 145°; C7-N8-C9-C10 -61°; N8-C9-C10-C11 154° | 5.19 |

**CCOc1nnc(O)c(C[C@@H](C)O)c1C(=O)CC**

| conformer | shape | ΔE (kJ/mol) |
| --- | --- | --- |
| 1 | C1-C2-O3-C4 179°; C2-O3-C4-N5 0°; N6-C7-O8-H24 1°; C7-C9-C10-C11 -93°; C9-C10-C11-C12 172° | 0.00 |
| 2 | C1-C2-O3-C4 -80°; C2-O3-C4-N5 -1°; N6-C7-O8-H24 0°; C7-C9-C10-C11 88°; C9-C10-C11-C12 -70°; hydrogen bond O13-H···O16 1.87 Å | 3.37 |
| 3 | C1-C2-O3-C4 -79°; C2-O3-C4-N5 -3°; N6-C7-O8-H24 -1°; C7-C9-C10-C11 91°; C9-C10-C11-C12 -38°; hydrogen bond O13-H···O16 1.93 Å | 6.94 |
| 4 | C1-C2-O3-C4 81°; C2-O3-C4-N5 1°; N6-C7-O8-H24 -1°; C7-C9-C10-C11 71°; C9-C10-C11-C12 66° | 9.59 |
| 5 | C1-C2-O3-C4 80°; C2-O3-C4-N5 1°; N6-C7-O8-H24 -1°; C7-C9-C10-C11 76°; C9-C10-C11-C12 67° | 13.10 |

**CCOc1nnc(O[C@@H](CN(C)C)NC)c([C@@H](N)C#N)n1**

| conformer | shape | ΔE (kJ/mol) |
| --- | --- | --- |
| 1 | C1-C2-O3-C4 80°; C2-O3-C4-N5 2°; N6-C7-O8-C9 -10°; C7-O8-C9-C10 170°; O8-C9-C10-N11 86°; hydrogen bond N14-H···N11 2.21 Å | 0.00 |
| 2 | C1-C2-O3-C4 -180°; C2-O3-C4-N5 0°; N6-C7-O8-C9 -3°; C7-O8-C9-C10 82°; O8-C9-C10-N11 88°; hydrogen bond N14-H···N11 2.20 Å | 1.62 |
| 3 | C1-C2-O3-C4 -179°; C2-O3-C4-N5 1°; N6-C7-O8-C9 -9°; C7-O8-C9-C10 168°; O8-C9-C10-N11 74° | 7.34 |
| 4 | C1-C2-O3-C4 -80°; C2-O3-C4-N5 177°; N6-C7-O8-C9 -4°; C7-O8-C9-C10 169°; O8-C9-C10-N11 -84° | 7.69 |
| 5 | C1-C2-O3-C4 -81°; C2-O3-C4-N5 180°; N6-C7-O8-C9 -18°; C7-O8-C9-C10 -180°; O8-C9-C10-N11 52° | 10.77 |

**CCOc1nnc(O[C@@H](CN(C)C)NC)c([C@H](N)C#N)n1**

| conformer | shape | ΔE (kJ/mol) |
| --- | --- | --- |
| 1 | C1-C2-O3-C4 180°; C2-O3-C4-N5 0°; N6-C7-O8-C9 1°; C7-O8-C9-C10 82°; O8-C9-C10-N11 -166° | 0.00 |
| 2 | C1-C2-O3-C4 -178°; C2-O3-C4-N5 -1°; N6-C7-O8-C9 -2°; C7-O8-C9-C10 137°; O8-C9-C10-N11 -92° | 3.05 |
| 3 | C1-C2-O3-C4 -179°; C2-O3-C4-N5 180°; N6-C7-O8-C9 -9°; C7-O8-C9-C10 87°; O8-C9-C10-N11 -166° | 4.91 |
| 4 | C1-C2-O3-C4 -179°; C2-O3-C4-N5 179°; N6-C7-O8-C9 28°; C7-O8-C9-C10 154°; O8-C9-C10-N11 -62°; hydrogen bond N18-H···N11 2.20 Å | 8.02 |
| 5 | C1-C2-O3-C4 80°; C2-O3-C4-N5 1°; N6-C7-O8-C9 30°; C7-O8-C9-C10 87°; O8-C9-C10-N11 -63° | 9.21 |